Enthalpies of homolysis, computed (isolated molecules, 298.15 K, ±0.4 kcal/mol)

O=CC1COCCCN1:

bond,radicals formed,enthalpy of homolysis (kcal/mol)
C-H,O=CC1COC[CH]CN1 + [H] (hydrogen atom),97.2
C-H,O=CC1[CH]OCCCN1 + [H] (hydrogen atom),97.2
N-H,O=CC1COCCC[N]1 + [H] (hydrogen atom),96.3
C-H,O=CC1CO[CH]CCN1 + [H] (hydrogen atom),95.6
C-H,O=[C]C1COCCCN1 + [H] (hydrogen atom),90.5
C-H,O=CC1COCC[CH]N1 + [H] (hydrogen atom),90.2
C-C,[CH]=O (formyl radical) + [CH]1COCCCN1,74.1
C-H,O=C[C]1COCCCN1 + [H] (hydrogen atom),70.2

Nc1ccc[nH]1:

bond,radicals formed,enthalpy of homolysis (kcal/mol)
C-H,Nc1cc[c][nH]1 + [H] (hydrogen atom),119.5
C-H,Nc1[c]cc[nH]1 + [H] (hydrogen atom),119.4
C-H,Nc1c[c]c[nH]1 + [H] (hydrogen atom),118.8
C-N,[NH2] (amino radical) + [c]1ccc[nH]1,108.4
N-H,NC1=CC=C[N]1 + [H] (hydrogen atom),78.7
N-H,[NH]c1ccc[nH]1 + [H] (hydrogen atom),78.1